Conformers (computed, isolated molecules, atoms numbered as in the SMILES, hydrogens last, ±0.004 eV)

**FC(F)[C@@]1(/N=C\C2CC2)CCCNC1**

| conformer | shape | energy above the lowest (eV) |
| --- | --- | --- |
| 1 | F1-C2-C4-N5 171°; C2-C4-N5-C6 79°; N5-C6-C7-C8 -157°; C2 on C4 equatorial; N5 on C4 axial | 0.000 |
| 2 | F1-C2-C4-N5 176°; C2-C4-N5-C6 61°; N5-C6-C7-C8 -143°; C2 on C4 equatorial; N5 on C4 axial | 0.042 |
| 3 | F1-C2-C4-N5 -172°; C2-C4-N5-C6 -80°; N5-C6-C7-C8 -133°; C2 on C4 equatorial; N5 on C4 axial | 0.046 |
| 4 | F1-C2-C4-N5 -71°; C2-C4-N5-C6 -180°; N5-C6-C7-C8 148°; C2 on C4 axial; N5 on C4 equatorial | 0.072 |
| 5 | F1-C2-C4-N5 52°; C2-C4-N5-C6 32°; N5-C6-C7-C8 157°; C2 on C4 equatorial; N5 on C4 axial | 0.151 |

**FC(F)[C@@]1(OC(F)(F)F)CCCN1**

| conformer | shape | energy above the lowest (eV) |
| --- | --- | --- |
| 1 | F1-C2-C4-O5 69°; C2-C4-O5-C6 -158°; C4-O5-C6-F7 -47° | 0.000 |
| 2 | F1-C2-C4-O5 -176°; C2-C4-O5-C6 88°; C4-O5-C6-F7 -45° | 0.038 |
| 3 | F1-C2-C4-O5 84°; C2-C4-O5-C6 -61°; C4-O5-C6-F7 -46° | 0.053 |
| 4 | F1-C2-C4-O5 66°; C2-C4-O5-C6 50°; C4-O5-C6-F7 38° | 0.077 |
| 5 | F1-C2-C4-O5 -67°; C2-C4-O5-C6 54°; C4-O5-C6-F7 -81° | 0.116 |

**FC(F)[C@@]1(Oc2cc[nH]c2)CCNC1**

| conformer | shape | energy above the lowest (eV) |
| --- | --- | --- |
| 1 | F1-C2-C4-O5 -173°; C2-C4-O5-C6 -177°; C4-O5-C6-C7 -174° | 0.000 |
| 2 | F1-C2-C4-O5 -180°; C2-C4-O5-C6 -60°; C4-O5-C6-C7 91° | 0.025 |
| 3 | F1-C2-C4-O5 178°; C2-C4-O5-C6 -179°; C4-O5-C6-C7 86° | 0.039 |
| 4 | F1-C2-C4-O5 -174°; C2-C4-O5-C6 177°; C4-O5-C6-C7 17° | 0.046 |
| 5 | F1-C2-C4-O5 -178°; C2-C4-O5-C6 58°; C4-O5-C6-C7 28° | 0.047 |

**FC(F)C1(Oc2ccccc2)CC1**

| conformer | shape | energy above the lowest (eV) |
| --- | --- | --- |
| 1 | F1-C2-C4-O5 71°; C2-C4-O5-C6 -96°; C4-O5-C6-C7 -168° | 0.000 |
| 2 | F1-C2-C4-O5 -57°; C2-C4-O5-C6 -92°; C4-O5-C6-C7 -171° | 0.058 |
| 3 | F1-C2-C4-O5 50°; C2-C4-O5-C6 88°; C4-O5-C6-C7 95° | 0.157 |

**FC(F)[C@@]1(Oc2cnccn2)CCCN1**

| conformer | shape | energy above the lowest (eV) |
| --- | --- | --- |
| 1 | F1-C2-C4-O5 -50°; C2-C4-O5-C6 -72°; C4-O5-C6-C7 -174°; hydrogen bond N15-H···N11 2.26 Å | 0.000 |
| 2 | F1-C2-C4-O5 -178°; C2-C4-O5-C6 69°; C4-O5-C6-C7 172° | 0.079 |
| 3 | F1-C2-C4-O5 -172°; C2-C4-O5-C6 -72°; C4-O5-C6-C7 -174° | 0.087 |
| 4 | F1-C2-C4-O5 -169°; C2-C4-O5-C6 -84°; C4-O5-C6-C7 173°; hydrogen bond N15-H···N11 2.16 Å | 0.110 |
| 5 | F1-C2-C4-O5 68°; C2-C4-O5-C6 -180°; C4-O5-C6-C7 89° | 0.127 |

**FC(F)[C@@]1(Oc2cnon2)CCCC[C@@H](CNc2ccccn2)S1**

| conformer | shape | energy above the lowest (eV) |
| --- | --- | --- |
| 1 | F1-C2-C4-O5 -173°; C2-C4-O5-C6 -64°; C4-O5-C6-C7 -164°; C14-C15-C16-N17 -169°; C15-C16-N17-C18 171° | 0.000 |
| 2 | F1-C2-C4-O5 50°; C2-C4-O5-C6 66°; C4-O5-C6-C7 170°; C14-C15-C16-N17 -168°; C15-C16-N17-C18 68° | 0.005 |
| 3 | F1-C2-C4-O5 -179°; C2-C4-O5-C6 69°; C4-O5-C6-C7 171°; C14-C15-C16-N17 -173°; C15-C16-N17-C18 179° | 0.186 |
| 4 | F1-C2-C4-O5 -171°; C2-C4-O5-C6 -107°; C4-O5-C6-C7 78°; C14-C15-C16-N17 -170°; C15-C16-N17-C18 175° | 0.277 |
| 5 | F1-C2-C4-O5 -178°; C2-C4-O5-C6 -175°; C4-O5-C6-C7 80°; C14-C15-C16-N17 -178°; C15-C16-N17-C18 58° | 0.303 |